# Calculated conformers (gas phase, atoms numbered as in the SMILES, hydrogens last, ±0.004 eV)

## O[C@@H](c1cncc2ccnnc12)[C@@]1(Br)CCC[C@H]2NCC[C@@H]2C1

{"conformer": "1", "shape": "H24-O1-C2-C3 -178°; O1-C2-C3-C4 34°; O1-C2-C13-Br14 59°", "relative_energy_ev": 0.000}
{"conformer": "2", "shape": "H24-O1-C2-C3 -178°; O1-C2-C3-C4 34°; O1-C2-C13-Br14 59°", "relative_energy_ev": 0.001}
{"conformer": "3", "shape": "H24-O1-C2-C3 -178°; O1-C2-C3-C4 33°; O1-C2-C13-Br14 58°", "relative_energy_ev": 0.006}
{"conformer": "4", "shape": "H24-O1-C2-C3 -178°; O1-C2-C3-C4 33°; O1-C2-C13-Br14 58°", "relative_energy_ev": 0.008}
{"conformer": "5", "shape": "H24-O1-C2-C3 -45°; O1-C2-C3-C4 -143°; O1-C2-C13-Br14 -71°; hydrogen bond O1-H···N11 1.90 Å", "relative_energy_ev": 0.052}

## O[C@@H](c1cncc2ccnnc12)[C@]1(Br)CCC[C@@H]2NCC[C@H]2C1

{"conformer": "1", "shape": "H24-O1-C2-C3 179°; O1-C2-C3-C4 33°; O1-C2-C13-Br14 64°", "relative_energy_ev": 0.000}
{"conformer": "2", "shape": "H24-O1-C2-C3 179°; O1-C2-C3-C4 34°; O1-C2-C13-Br14 65°", "relative_energy_ev": 0.005}
{"conformer": "3", "shape": "H24-O1-C2-C3 -46°; O1-C2-C3-C4 -138°; O1-C2-C13-Br14 172°; hydrogen bond O1-H···N11 1.90 Å", "relative_energy_ev": 0.008}
{"conformer": "4", "shape": "H24-O1-C2-C3 -46°; O1-C2-C3-C4 -139°; O1-C2-C13-Br14 64°; hydrogen bond O1-H···N11 1.94 Å", "relative_energy_ev": 0.074}
{"conformer": "5", "shape": "H24-O1-C2-C3 -45°; O1-C2-C3-C4 -143°; O1-C2-C13-Br14 -67°; hydrogen bond O1-H···N11 1.89 Å", "relative_energy_ev": 0.075}

## C=C[C@@H]1CCC=C[C@@H]1S

{"conformer": "1", "shape": "C1-C2-C3-C4 -128°; C7-C8-S9-H21 161°", "relative_energy_ev": 0.000}
{"conformer": "2", "shape": "C1-C2-C3-C4 -122°; C7-C8-S9-H21 -43°", "relative_energy_ev": 0.006}
{"conformer": "3", "shape": "C1-C2-C3-C4 7°; C7-C8-S9-H21 172°", "relative_energy_ev": 0.021}
{"conformer": "4", "shape": "C1-C2-C3-C4 -3°; C7-C8-S9-H21 -46°", "relative_energy_ev": 0.045}
{"conformer": "5", "shape": "C1-C2-C3-C4 -115°; C7-C8-S9-H21 -68°", "relative_energy_ev": 0.048}

## C=C[C@@H]1CCC=C[C@H]1S

{"conformer": "1", "shape": "C1-C2-C3-C4 -122°; C7-C8-S9-H21 180°", "relative_energy_ev": 0.000}
{"conformer": "2", "shape": "C1-C2-C3-C4 -115°; C7-C8-S9-H21 48°", "relative_energy_ev": 0.012}
{"conformer": "3", "shape": "C1-C2-C3-C4 4°; C7-C8-S9-H21 55°", "relative_energy_ev": 0.018}
{"conformer": "4", "shape": "C1-C2-C3-C4 115°; C7-C8-S9-H21 50°", "relative_energy_ev": 0.025}
{"conformer": "5", "shape": "C1-C2-C3-C4 115°; C7-C8-S9-H21 -163°", "relative_energy_ev": 0.038}

## O=C(Nc1nnon1)[C@@H](Cl)[C@@H](/C=N\O)Nc1cccc2c1SCC2

{"conformer": "1", "shape": "O1-C2-N3-C4 13°; C2-N3-C4-N5 168°; O1-C2-C9-Cl10 159°; C2-C9-C11-C12 171°; C9-C11-C12-N13 -73°", "relative_energy_ev": 0.000}
{"conformer": "2", "shape": "O1-C2-N3-C4 14°; C2-N3-C4-N5 -12°; O1-C2-C9-Cl10 160°; C2-C9-C11-C12 171°; C9-C11-C12-N13 -73°", "relative_energy_ev": 0.066}
{"conformer": "3", "shape": "O1-C2-N3-C4 -2°; C2-N3-C4-N5 49°; O1-C2-C9-Cl10 0°; C2-C9-C11-C12 -50°; C9-C11-C12-N13 -175°; hydrogen bond N15-H···O14 2.23 Å", "relative_energy_ev": 0.306}
{"conformer": "4", "shape": "O1-C2-N3-C4 5°; C2-N3-C4-N5 -40°; O1-C2-C9-Cl10 117°; C2-C9-C11-C12 162°; C9-C11-C12-N13 97°; hydrogen bond N15-H···O14 2.07 Å", "relative_energy_ev": 0.319}
{"conformer": "5", "shape": "O1-C2-N3-C4 5°; C2-N3-C4-N5 -4°; O1-C2-C9-Cl10 13°; C2-C9-C11-C12 -49°; C9-C11-C12-N13 -174°; hydrogen bond N15-H···O14 2.22 Å", "relative_energy_ev": 0.385}

## O=C(Nc1nnon1)[C@@H](Cl)[C@H](/C=N\O)Nc1cccc2c1SCC2

{"conformer": "1", "shape": "O1-C2-N3-C4 5°; C2-N3-C4-N5 -27°; O1-C2-C9-Cl10 177°; C2-C9-C11-C12 84°; C9-C11-C12-N13 73°", "relative_energy_ev": 0.000}
{"conformer": "2", "shape": "O1-C2-N3-C4 1°; C2-N3-C4-N5 -43°; O1-C2-C9-Cl10 99°; C2-C9-C11-C12 52°; C9-C11-C12-N13 77°", "relative_energy_ev": 0.032}
{"conformer": "3", "shape": "O1-C2-N3-C4 1°; C2-N3-C4-N5 171°; O1-C2-C9-Cl10 94°; C2-C9-C11-C12 54°; C9-C11-C12-N13 75°", "relative_energy_ev": 0.057}
{"conformer": "4", "shape": "O1-C2-N3-C4 10°; C2-N3-C4-N5 -13°; O1-C2-C9-Cl10 154°; C2-C9-C11-C12 -69°; C9-C11-C12-N13 92°", "relative_energy_ev": 0.084}
{"conformer": "5", "shape": "O1-C2-N3-C4 -11°; C2-N3-C4-N5 -173°; O1-C2-C9-Cl10 -26°; C2-C9-C11-C12 -61°; C9-C11-C12-N13 95°", "relative_energy_ev": 0.137}